Electron affinities of radicals (calculated, gas phase, 298.15 K, ±1.9 kJ/mol)

| radical | anion | electron affinity (kJ/mol) |
| --- | --- | --- |
| C[C](C#N)CCC#N | C[C-](C#N)CCC#N | 166.2 |
| CC(C#N)C[CH]C#N | CC(C#N)C[CH-]C#N | 190.3 |